**Electron affinities of radicals, computed (gas phase, 298.15 K, ±0.02 eV)**

radical: anion; electron affinity (eV)
- [O]c1nc(C=O)co1: O=Cc1coc([O-])n1; 3.097
- [O]C(=O)c1coc(C=O)n1: O=Cc1nc(C(=O)[O-])co1; 4.050
- [O]Cc1coc(C=O)n1: O=Cc1nc(C[O-])co1; 2.528
- [O]c1coc(C=O)n1: O=Cc1nc([O-])co1; 2.720